Heats of reaction, calculated (gas phase, 298.15 K, ±0.6 kcal/mol)

reaction: reaction enthalpy (kcal/mol)
CCc1cc(C(F)(F)F)n[nH]1 + C → CC + Cc1cc(C(F)(F)F)n[nH]1: 2.3
CCc1cc(C(F)(F)F)n[nH]1 + O[N+](=O)[O-] → CCc1[nH]nc(C(F)(F)F)c1[N+](=O)[O-] + O: -24.7
CCc1cc(C(F)(F)F)n[nH]1 + ClCl → FC(F)(F)c1cc(CCCl)[nH]n1 + Cl: -28.9
CCc1cc(C(F)(F)F)n[nH]1 + ClCl → CCc1[nH]nc(C(F)(F)F)c1Cl + Cl: -25.3
CCc1cc(C=O)n[nH]1 + ClCl → CC(Cl)c1cc(C=O)n[nH]1 + Cl: -29.5
CCc1cc(C=O)n[nH]1 + ClCl → CCc1[nH]nc(C=O)c1Cl + Cl: -24.9
CCc1cc(C=O)n[nH]1 + CO → CCc1cc(C(O)OC)n[nH]1: -8.5
CCc1cc(C=O)n[nH]1 + O[N+](=O)[O-] → CCc1[nH]nc(C=O)c1[N+](=O)[O-] + O: -23.1
CCc1cc(CO)[nH]n1 → CCc1cc(C=O)[nH]n1 + [H][H]: 14.1
CCc1cc(CO)[nH]n1 + ClCl → CCc1cc(C(O)Cl)[nH]n1 + Cl: -32.2
CCc1cc(CO)[nH]n1 + O[N+](=O)[O-] → CCc1n[nH]c(CO)c1[N+](=O)[O-] + O: -31.8
CCc1cc(CO)[nH]n1 + ClCl → CC(Cl)c1cc(CO)[nH]n1 + Cl: -30.3
CCc1cc(Cl)[nH]n1 + ClCl → CCc1n[nH]c(Cl)c1Cl + Cl: -26.2
CCc1cc(Cl)[nH]n1 + O[N+](=O)[O-] → CCc1n[nH]c(Cl)c1[N+](=O)[O-] + O: -25.8
CCc1cc(Cl)[nH]n1 + ClCl → ClCCc1cc(Cl)[nH]n1 + Cl: -28.5
CCc1cc(Cl)[nH]n1 + ClCl → CC(Cl)c1cc(Cl)[nH]n1 + Cl: -29.7
CCc1cc(F)[nH]n1 + O[N+](=O)[O-] → CCc1n[nH]c(F)c1[N+](=O)[O-] + O: -25.3
CCc1cc(F)[nH]n1 + ClCl → CC(Cl)c1cc(F)[nH]n1 + Cl: -29.8
CCc1cc(F)[nH]n1 + ClCl → Fc1cc(CCCl)n[nH]1 + Cl: -28.5
CCc1cc(F)[nH]n1 + ClCl → CCc1n[nH]c(F)c1Cl + Cl: -25.0
CCc1cc(N)n[nH]1 + O[N+](=O)[O-] → CCc1[nH]nc(N)c1[N+](=O)[O-] + O: -34.1
CCc1cc(N)n[nH]1 + C → CC + Cc1cc(N)n[nH]1: 2.2
CCc1cc(N)n[nH]1 + ClCl → Nc1cc(CCCl)[nH]n1 + Cl: -29.0
CCc1cc(N)n[nH]1 + ClCl → CC(Cl)c1cc(N)n[nH]1 + Cl: -29.9
CCc1cc(NC(C)=O)n[nH]1 + ClCl → CCc1[nH]nc(NC(C)=O)c1Cl + Cl: -24.6
CCc1cc(NC(C)=O)n[nH]1 + ClCl → CCc1cc(NC(=O)CCl)n[nH]1 + Cl: -26.7
CCc1cc(NC(C)=O)n[nH]1 + ClCl → CC(=O)Nc1cc(CCCl)[nH]n1 + Cl: -29.2
CCc1cc(NC(C)=O)n[nH]1 + O[N+](=O)[O-] → CCc1[nH]nc(NC(C)=O)c1[N+](=O)[O-] + O: -28.7